# Computed molecules in contact (gas phase, best geometry found, against the relaxed molecules far apart, machine-learned potential, ±0.004 eV)

pair,interaction energy (eV),closest contact
chloromethane (CCl) with 2-hydroxypyridine (Oc1ccccn1),-0.151,Cl···H 2.44 Å
Oc1ccn[nH]1 with acetylene (C#C),-0.206,N···H 2.36 Å
hydrogen chloride (Cl) with hydrogen peroxide (OO),-0.208,H···O 1.95 Å
P/C=C/CCl with acetone (CC(C)=O),-0.210,H···O 2.66 Å
CC/C=C/O with chlorobenzene (Clc1ccccc1),-0.233,H···Cl 2.55 Å
C=C[C@@H](C)C=O with hydrogen cyanide (C#N),-0.248,O···H 2.03 Å
BCCC#C with chloromethane (CCl),-0.260,B···Cl 2.32 Å
C/C(O)=C/S with c1cnc[nH]1,-0.324,H···N 1.86 Å
NC(=O)C=S with water (O),-0.420,O···H 1.91 Å
NC(=O)CCO with acetamide (CC(N)=O),-0.531,H···O 1.80 Å
c1cnc[nH]1 with OC=O,-0.564,N···H 1.73 Å
pyridinium (c1cc[nH+]cc1) with benzene (c1ccccc1),-0.655,H···C 2.25 Å